Reaction enthalpies from bond strengths, calculated (gas phase, 298.15 K, bond dissociation enthalpies in kcal/mol, ±0.5 kcal/mol):

CSCC(=O)OC[N+](=O)[O-] + N (ammonia) -> CSN + CC(=O)OC[N+](=O)[O-]
Broken: S-C in CSCC(=O)OC[N+](=O)[O-] 68.2, N-H in N (ammonia) 107.2
Formed: S-N in CSN 67.1, C-H in CC(=O)OC[N+](=O)[O-] 98.8
ΔH = 175.4 - 165.9 = 9.5 kcal/mol

CSCOC(=O)CC#N + O (water) -> N#CO + CSCOC(C)=O
Broken: C-C in CSCOC(=O)CC#N 113.5, O-H in O (water) 118.6
Formed: C-O in N#CO 117.6, C-H in CSCOC(C)=O 98.5
ΔH = 232.1 - 216.1 = 16.0 kcal/mol

CSCOC(=O)CCN + ClCl (chlorine) -> CSCOC(=O)CCl + NCCl
Broken: C-C in CSCOC(=O)CCN 79.8, Cl-Cl in ClCl (chlorine) 57.8
Formed: C-Cl in CSCOC(=O)CCl 76.3, C-Cl in NCCl 81.9
ΔH = 137.6 - 158.2 = -20.6 kcal/mol

CSCOC(=O)CCO + BrBr (bromine) -> Br (hydrogen bromide) + CSCOC(=O)CC(O)Br
Broken: H-C in CSCOC(=O)CCO 95.0, Br-Br in BrBr (bromine) 46.0
Formed: H-Br in Br (hydrogen bromide) 87.2, C-Br in CSCOC(=O)CC(O)Br 69.4
ΔH = 141.0 - 156.6 = -15.6 kcal/mol